Reaction enthalpies from bond strengths (calculated, gas phase, 298.15 K, bond dissociation enthalpies in kJ/mol, machine-learned potential, ±2 kJ/mol)

COC(=O)c1cnc(C(C)C)cn1 + F -> CC(C)c1cnc(F)cn1 + COC=O; broken C-C in COC(=O)c1cnc(C(C)C)cn1 419, F-H in F 570; formed C-F in CC(C)c1cnc(F)cn1 523, C-H in COC=O 416; ΔH 989 - 939 = 50 kJ/mol